**Enthalpies of homolysis of CS(=O)(=O)c1cccc(CCC(=O)O)c1 (computed, gas phase, 298.15 K, ±0.6 kcal/mol)**

bond: radicals formed, enthalpy of homolysis (kcal/mol)
C-H: CS(=O)(=O)c1[c]ccc(CCC(=O)O)c1 + [H], 114.6
C-H: CS(=O)(=O)c1[c]c(CCC(=O)O)ccc1 + [H], 114.0
C-H: CS(=O)(=O)c1c[c]cc(CCC(=O)O)c1 + [H], 113.1
C-H: CS(=O)(=O)c1cc[c]c(CCC(=O)O)c1 + [H], 112.6
O-H: CS(=O)(=O)c1cccc(CCC([O])=O)c1 + [H], 110.2
C-O: CS(=O)(=O)c1cccc(CC[C]=O)c1 + [OH], 109.9
C-H: [CH2]S(=O)(=O)c1cccc(CCC(=O)O)c1 + [H], 104.3
C-C: CS(=O)(=O)c1c[c]ccc1 + [CH2]CC(=O)O, 104.1
C-H: CS(=O)(=O)c1cccc(C[CH]C(=O)O)c1 + [H], 94.6
C-C: [CH2]Cc1cccc(S(C)(=O)=O)c1 + O=[C]O, 93.9
C-H: CS(=O)(=O)c1cccc([CH]CC(=O)O)c1 + [H], 88.9
C-S: C[S](=O)=O + O=C(O)CCc1c[c]ccc1, 83.5
C-C: [CH2]c1cccc(S(C)(=O)=O)c1 + [CH2]C(=O)O, 74.9
C-S: [CH3] + O=C(O)CCc1cccc([S](=O)=O)c1, 71.7